Calculated proton affinities (isolated molecules, 298.15 K, machine-learned potential, ±0.5 kcal/mol):

c1scc2c1CCN2

ion formed: atom, proton affinity (kcal/mol)
c1scc2c1CC[NH2+]2: N, 218.1

c1scc2c1COCN2

c1scc2c1COC[NH2+]2: N, 216.4

c1snc2c1CCC2

c1s[nH+]c2c1CCC2: N, 217.4

c1snc2c1COCC2

c1s[nH+]c2c1COCC2: N, 215.1
c1snc2c1C[OH+]CC2: O, 190.4

c1snc2c1NCC2

c1s[nH+]c2c1NCC2: N, 217.5
c1snc2c1[NH2+]CC2: N, 211.7

c1snc2c1OCCC2

c1s[nH+]c2c1OCCC2: N, 216.7
c1snc2c1[OH+]CCC2: O, 183.0

C#CCC(N)CCO

C#CCC([NH3+])CCO: N, 230.0

CCc1ccc(C=O)o1

CCc1ccc(C=[OH+])o1: O, 209.0